# Conformers of NC[C@@H]1C(=O)N[C@H]1N, computed (isolated molecules, atoms numbered as in the SMILES, hydrogens last, ±0.1 kcal/mol)

{"conformer": "1", "shape": "H9-N1-C2-C3 52°; N1-C2-C3-C4 -69°; N6-C7-N8-H16 -76°", "relative_energy_kcal_per_mol": 0.00}
{"conformer": "2", "shape": "H9-N1-C2-C3 61°; N1-C2-C3-C4 44°; N6-C7-N8-H16 45°", "relative_energy_kcal_per_mol": 0.38}
{"conformer": "3", "shape": "H9-N1-C2-C3 -59°; N1-C2-C3-C4 179°; N6-C7-N8-H16 -73°", "relative_energy_kcal_per_mol": 1.08}
{"conformer": "4", "shape": "H9-N1-C2-C3 60°; N1-C2-C3-C4 172°; N6-C7-N8-H16 -177°", "relative_energy_kcal_per_mol": 2.22}
{"conformer": "5", "shape": "H9-N1-C2-C3 71°; N1-C2-C3-C4 170°; N6-C7-N8-H16 -77°", "relative_energy_kcal_per_mol": 2.84}